Geometry and vibrations (calculated, isolated molecules, Å, at the energy minimum)

C=C(NS(=O)(=O)[C@@H]1CCC[C@@H]2CCCC[C@@H]21)c1ccccn1, C17H24N2O2S:

46
C=C(NS(=O)(=O)[C@@H]1CCC[C@@H]2CCCC[C@@H]21)c1ccccn1
C 1.4726 -3.6234 3.0281
H -3.4354 2.8036 -0.3959
N 2.1285 -0.3264 1.4817
H -2.1588 3.1088 -3.1493
C -0.1846 2.8649 -1.1793
C -2.1217 1.2278 -1.0240
C 2.8940 -4.1253 0.7667
H 0.1808 2.4605 -2.1262
C 1.4199 -1.1969 2.3243
C -0.8478 1.7652 -0.3455
H 1.6083 -5.7205 3.4433
H -2.6165 0.5625 -0.3060
H -0.6884 4.7689 -2.0562
C -1.7925 0.3843 -2.2566
H 1.0415 -1.1172 -0.9449
C -2.4238 3.4831 -2.1571
H -0.6112 -1.3428 -2.8038
C 1.8582 -4.9244 2.7567
H 3.4687 -4.2789 -0.1369
H 0.6879 3.2526 -0.6545
C 0.4176 -0.2721 -1.2430
C -1.1709 3.9954 -1.4573
O 1.1084 1.9012 1.9522
H -3.1328 4.2978 -2.3112
O 2.5236 1.5177 -0.0539
C -0.8617 -0.7720 -1.9089
H 1.0010 0.3294 -1.9411
H -1.3756 -1.4573 -1.2277
C -3.0814 2.3760 -1.3388
C 0.0603 0.5697 -0.0223
C 1.8105 -2.6169 2.1196
H 2.7095 -0.8241 0.8149
H -1.4547 4.4603 -0.5083
S 1.5248 1.0733 0.8651
H -0.0370 -1.5447 3.7937
H -3.9589 1.9844 -1.8587
H 2.9058 -6.1882 1.3513
H 0.9358 -3.3876 3.9336
H -2.7217 0.0034 -2.6860
C 2.5816 -5.1885 1.5983
H 0.2551 0.2331 3.3521
N 2.5210 -2.8671 1.0141
H -1.3239 1.0027 -3.0251
H -0.4669 -0.0588 0.7042
C 0.4923 -0.8090 3.2114
H -1.1413 2.2153 0.6074

Harmonic vibrations (cm^-1): 16, 28, 35, 66, 94, 111, 133, 151, 163, 173, 214, 224, 248, 272, 296, 310, 324, 328, 360, 371, 403, 414, 434, 450, 472, 495, 511, 525, 591, 604, 607, 628, 631, 645, 685, 714, 760, 770, 788, 806, 812, 813, 854, 862, 877, 880, 897, 904, 906, 914, 952, 980, 986, 999, 1008, 1012, 1014, 1026, 1042, 1060, 1067, 1067, 1100, 1110, 1123, 1124, 1147, 1153, 1172, 1173, 1178, 1194, 1223, 1234, 1269, 1278, 1285, 1295, 1304, 1314, 1322, 1324, 1338, 1340, 1360, 1366, 1374, 1381, 1385, 1389, 1390, 1395, 1411, 1422, 1446, 1462, 1483, 1486, 1489, 1496, 1496, 1500, 1506, 1508, 1512, 1616, 1642, 1681, 2990, 3018, 3018, 3019, 3022, 3028, 3032, 3036, 3043, 3047, 3063, 3073, 3076, 3079, 3084, 3097, 3103, 3182, 3184, 3196, 3216, 3223, 3283, 3503
Zero-point energy: 1038 kJ/mol
Entropy at 298.15 K (vibrations below 60 cm^-1 counted as 60): 592.7 J/(mol K)
Rotational constants (GHz): 0.557, 0.147, 0.135

C=C(NS(=O)(=O)[C@@H]1CCC[C@H]2CCCC[C@@H]21)c1ccccn1, C17H24N2O2S:

46
C=C(NS(=O)(=O)[C@@H]1CCC[C@H]2CCCC[C@@H]21)c1ccccn1
C -0.1929 0.0837 -2.3458
N 0.1436 1.3029 1.9310
H 0.3952 -2.3387 -1.2251
H -1.3194 -1.3978 -3.4281
H 2.3961 -0.0969 2.5064
H 0.7155 -0.4591 -2.6178
H -1.2401 -2.7339 1.3036
H -1.0473 1.0067 -0.6222
H 1.7450 6.7512 0.2836
H -1.1439 -5.1177 0.7312
C 2.8288 3.8309 1.6037
C 0.5916 4.9645 0.5576
H 1.2813 -0.7444 0.1577
C 1.6289 3.1273 1.4687
C -2.3868 -4.1272 -0.7380
C -1.4215 -0.8082 -2.5144
C 2.8854 5.1439 1.1710
H -2.7780 -5.0538 -1.1609
H 0.4196 -3.2269 1.0618
H -0.2539 0.9422 -3.0148
H -0.4806 2.0065 1.5492
H -2.3802 -1.3085 -0.6352
S -0.3750 -0.2349 1.6757
C -2.2243 -3.0805 -1.8291
H -0.3316 -4.7556 -0.7839
C 2.5334 0.9193 2.1754
O 0.2939 -1.0766 2.6150
C 1.4875 1.7061 1.8845
H 3.8022 5.7082 1.2643
C -0.0940 0.5513 -0.9035
H -0.3247 5.3801 0.1600
O -1.8013 -0.1382 1.6603
C -0.5278 -3.0672 0.5463
C -1.6532 -1.7570 -1.3193
C 0.2024 -0.6376 0.0240
H 0.6753 1.3134 -0.7827
H 3.6918 3.3646 2.0521
H -2.3056 -0.1814 -2.6469
N 0.5272 3.6945 0.9650
C 1.7453 5.7283 0.6290
H -3.1123 -3.7800 0.0031
C -0.3635 -1.9789 -0.5183
H 3.5358 1.3024 2.0830
H -3.1754 -2.8860 -2.3306
H -1.5443 -3.4743 -2.5931
C -1.0484 -4.3664 -0.0536

Harmonic vibrations (cm^-1): 23, 27, 38, 58, 70, 88, 126, 142, 152, 183, 215, 232, 273, 275, 288, 314, 324, 342, 361, 368, 403, 412, 428, 435, 458, 490, 513, 530, 542, 591, 608, 628, 638, 648, 682, 712, 718, 760, 784, 806, 812, 818, 865, 868, 879, 894, 898, 904, 908, 917, 936, 985, 1003, 1007, 1012, 1014, 1022, 1026, 1060, 1067, 1072, 1080, 1104, 1122, 1123, 1133, 1139, 1146, 1169, 1173, 1184, 1196, 1212, 1248, 1266, 1276, 1278, 1293, 1313, 1315, 1321, 1327, 1332, 1341, 1347, 1369, 1376, 1380, 1386, 1390, 1392, 1394, 1405, 1413, 1446, 1461, 1483, 1486, 1488, 1491, 1496, 1497, 1506, 1506, 1511, 1616, 1642, 1682, 2984, 2999, 3015, 3025, 3028, 3030, 3033, 3038, 3046, 3058, 3060, 3071, 3076, 3079, 3089, 3096, 3098, 3181, 3186, 3196, 3216, 3224, 3284, 3499
Zero-point energy: 1038 kJ/mol
Entropy at 298.15 K (vibrations below 60 cm^-1 counted as 60): 598.1 J/(mol K)
Rotational constants (GHz): 0.605, 0.148, 0.133

C=C(Nc1nc(Br)n[nH]1)[P@@](C)C/C=N/O, C7H11BrN5OP:

26
C=C(Nc1nc(Br)n[nH]1)[P@@](C)C/C=N/O
C -1.1542 1.3480 3.4973
C 1.4243 0.0050 -2.2997
H 1.8432 -0.2853 -3.2621
H 0.2151 0.8234 0.0329
Br -1.8754 2.7287 4.5106
H 2.2533 0.3390 -1.6751
H 1.4953 -1.9073 2.1495
H -0.0599 1.2295 -3.4634
P 0.7850 -1.5786 -1.5210
C -0.2620 0.3405 1.9108
H -0.9139 3.3326 -1.0740
N -0.4882 -0.5226 2.9171
C -1.0167 -1.4329 -1.8503
H 1.7746 -2.9733 0.6644
H -0.3761 -1.5187 2.9344
H -1.4557 -0.5176 -1.4567
N 0.2420 0.0414 0.6820
H -1.5120 -2.2901 -1.3969
C 1.3787 -2.0629 1.0860
O -0.7921 2.8418 -1.8920
N -1.0895 0.1245 3.9664
N -0.6654 1.5572 2.2507
C 0.8214 -1.1541 0.2667
H -1.1859 -1.4777 -2.9265
N 0.1696 1.8972 -1.5435
C 0.4445 1.1122 -2.5077

Harmonic vibrations (cm^-1): 21, 33, 45, 57, 93, 108, 124, 156, 161, 194, 214, 222, 256, 317, 323, 335, 352, 372, 422, 431, 475, 494, 541, 588, 658, 666, 696, 714, 724, 742, 761, 799, 822, 889, 900, 908, 964, 988, 1011, 1020, 1069, 1088, 1125, 1200, 1230, 1250, 1297, 1308, 1325, 1326, 1403, 1442, 1445, 1467, 1469, 1479, 1495, 1597, 1640, 1658, 1699, 3036, 3062, 3114, 3123, 3131, 3133, 3158, 3256, 3408, 3680, 3817
Zero-point energy: 506 kJ/mol
Entropy at 298.15 K (vibrations below 60 cm^-1 counted as 60): 551.2 J/(mol K)
Rotational constants (GHz): 0.735, 0.184, 0.155

C=C(Nc1nc(Br)n[nH]1)[P@@](C)C/C=N\O, C7H11BrN5OP:

26
C=C(Nc1nc(Br)n[nH]1)[P@@](C)C/C=N\O
N 1.0747 2.0387 -0.4948
C -1.8088 -2.5694 -1.1314
H 1.1348 -2.4751 -0.4073
N 1.9352 -0.9405 0.5399
H -0.8536 -2.6544 -1.6473
O 1.7034 -0.0497 1.5959
H 1.3002 1.3523 -1.1930
H -0.2330 -1.1761 2.0510
H -0.6371 1.1963 -2.4001
H -1.6386 1.2457 1.0698
C -1.1881 0.1587 -0.6407
H -2.0641 -3.5339 -0.6942
Br 2.2475 4.7185 2.0543
P -1.8156 -1.3284 0.2139
C 1.4297 3.4157 1.0109
N -1.0881 1.2613 0.2266
H -0.9179 -0.6216 -2.5793
C -0.8873 0.2480 -1.9434
H 2.4704 0.5290 1.5523
H -2.5829 -2.3157 -1.8535
C 0.9722 -1.7698 0.3977
N 2.0392 2.8979 -0.0309
C -0.2955 -1.8168 1.1753
H -0.4934 -2.8348 1.5182
N 0.1834 2.9589 1.2850
C 0.0133 2.0650 0.3254

Harmonic vibrations (cm^-1): 24, 43, 52, 76, 102, 119, 139, 166, 185, 200, 228, 255, 275, 302, 323, 346, 371, 386, 436, 469, 494, 517, 528, 557, 622, 682, 694, 713, 732, 744, 751, 817, 840, 886, 889, 907, 920, 930, 989, 1012, 1046, 1085, 1123, 1199, 1208, 1229, 1304, 1324, 1326, 1343, 1392, 1395, 1436, 1453, 1473, 1476, 1485, 1562, 1635, 1657, 1695, 3040, 3055, 3128, 3134, 3138, 3156, 3180, 3260, 3608, 3654, 3811
Zero-point energy: 507 kJ/mol
Entropy at 298.15 K (vibrations below 60 cm^-1 counted as 60): 539.9 J/(mol K)
Rotational constants (GHz): 1.049, 0.188, 0.178

C=C(O)[C@@H]1CC[C@@H]1C(=O)OC, C8H12O3:

23
C=C(O)[C@@H]1CC[C@@H]1C(=O)OC
C 0.2921 -0.6734 1.1503
C -2.0893 -0.8887 1.8221
C 1.8275 0.7891 0.6299
C 1.4324 0.0475 1.9225
H 1.6194 -1.0559 -0.5467
O 0.1155 -0.5505 -2.3408
H 2.1951 -0.6569 2.2476
C 1.0072 -0.2352 -0.1819
H -0.9036 1.5587 0.5255
C -0.7331 -0.1227 -3.4161
C -1.0720 -0.1212 1.4259
H -0.6505 -0.8934 -4.1728
C 0.1573 0.2806 -1.2986
O -0.4490 1.3315 -1.2717
H 2.8847 0.8587 0.3867
H 1.3787 1.7782 0.5779
H 1.1186 0.6605 2.7624
H 0.2515 -1.7527 1.2719
H -3.0475 -0.4477 2.0494
H -0.3963 0.8359 -3.8007
O -1.2235 1.2396 1.3834
H -1.9573 -1.9524 1.9414
H -1.7579 -0.0296 -3.0677

Harmonic vibrations (cm^-1): 34, 80, 98, 144, 171, 199, 225, 251, 286, 344, 378, 407, 524, 583, 634, 653, 736, 742, 765, 804, 815, 867, 902, 951, 965, 982, 992, 1031, 1072, 1084, 1106, 1185, 1207, 1216, 1238, 1250, 1252, 1273, 1284, 1301, 1352, 1362, 1416, 1448, 1483, 1484, 1497, 1506, 1507, 1710, 1760, 3070, 3078, 3082, 3104, 3115, 3137, 3150, 3154, 3170, 3186, 3269, 3647
Zero-point energy: 507 kJ/mol
Entropy at 298.15 K (vibrations below 60 cm^-1 counted as 60): 431.7 J/(mol K)
Rotational constants (GHz): 1.629, 0.851, 0.709

C=C(O)[C@@H]1CC[C@H]1C(=O)OC, C8H12O3:

23
C=C(O)[C@@H]1CC[C@H]1C(=O)OC
O -1.2144 0.9062 2.0472
H -0.2804 -1.3417 0.5628
O -1.0545 -0.5620 -2.3978
C 0.2325 -0.8578 -2.0665
H 1.9490 -1.9730 -2.5058
C 0.7591 -0.1025 -0.8961
H 0.7503 0.9671 -1.1264
H 0.4784 -2.2620 -3.6077
C -2.3390 1.7388 2.3675
C 0.0561 -0.3069 0.4686
C 2.0807 -0.4773 -0.1980
C 0.9264 -1.7558 -2.7669
H 2.9747 0.0642 -0.4933
H -2.2841 1.8978 3.4375
O -1.8776 0.9741 -0.0919
H -3.2642 1.2383 2.0971
H 1.6429 -0.7312 2.0178
C 1.4228 -0.1114 1.1540
H -2.2711 2.6811 1.8315
C -1.1054 0.5860 0.7595
H 2.2618 -1.5484 -0.2655
H 1.5829 0.9345 1.4099
H -1.4270 0.0419 -1.7373

Harmonic vibrations (cm^-1): 38, 79, 114, 135, 152, 161, 198, 252, 297, 335, 405, 440, 517, 527, 612, 632, 675, 754, 780, 805, 829, 836, 927, 943, 971, 979, 1033, 1050, 1083, 1116, 1121, 1185, 1214, 1221, 1226, 1249, 1260, 1264, 1280, 1303, 1373, 1385, 1417, 1458, 1483, 1492, 1497, 1507, 1512, 1735, 1757, 3035, 3063, 3071, 3079, 3079, 3137, 3149, 3156, 3177, 3187, 3274, 3652
Zero-point energy: 506 kJ/mol
Entropy at 298.15 K (vibrations below 60 cm^-1 counted as 60): 435.1 J/(mol K)
Rotational constants (GHz): 1.981, 0.745, 0.565